Calculated conformers of COC[C@@H]1C(=O)NC(=O)[C@@H]1C (isolated molecules, atoms numbered as in the SMILES, hydrogens last, ±0.1 kcal/mol)

conformer: shape | energy above the lowest (kcal/mol)
1: C1-O2-C3-C4 -176°; O2-C3-C4-C5 57° | 0.00
2: C1-O2-C3-C4 -179°; O2-C3-C4-C5 -173° | 0.75
3: C1-O2-C3-C4 82°; O2-C3-C4-C5 -172° | 2.78